Computed acidities (isolated molecules, 298.15 K, ±0.5 kcal/mol)

**COC(=O)C=CN**

{"ion_formed": "COC(=O)C=C[NH-]", "atom": "N", "deprotonation_enthalpy_kcal_per_mol": 355.8}

**COC(=O)C=CNC(C)=O**

{"ion_formed": "COC(=O)C=C[N-]C(C)=O", "atom": "N", "deprotonation_enthalpy_kcal_per_mol": 345.7}
{"ion_formed": "[CH2-]C(=O)NC=CC(=O)OC", "atom": "C", "deprotonation_enthalpy_kcal_per_mol": 361.9}

**COC(=O)C=CS**

{"ion_formed": "COC(=O)C=C[S-]", "atom": "S", "deprotonation_enthalpy_kcal_per_mol": 332.7}

**COC(=O)C=CS(C)(=O)=O**

{"ion_formed": "[CH2-]S(=O)(=O)C=CC(=O)OC", "atom": "C", "deprotonation_enthalpy_kcal_per_mol": 355.3}

**COC(=O)C=CS(C)=O**

{"ion_formed": "[CH2-]S(=O)C=CC(=O)OC", "atom": "C", "deprotonation_enthalpy_kcal_per_mol": 365.6}